## Conformers (calculated, isolated molecules, atoms numbered as in the SMILES, hydrogens last, ±0.1 kcal/mol)

### C[C@@H](C[C@H]1CO1)OC(=O)C[S@@](C)=O

conformer: shape, energy above the lowest (kcal/mol)
1: C1-C2-C3-C4 58°; C2-C3-C4-C5 -149°; C1-C2-O7-C8 91°; C2-O7-C8-O9 -5°; O7-C8-C10-S11 -93°, 0.00
2: C1-C2-C3-C4 -63°; C2-C3-C4-C5 -134°; C1-C2-O7-C8 90°; C2-O7-C8-O9 -6°; O7-C8-C10-S11 -92°, 0.74
3: C1-C2-C3-C4 -62°; C2-C3-C4-C5 -135°; C1-C2-O7-C8 88°; C2-O7-C8-O9 -6°; O7-C8-C10-S11 -94°, 0.74
4: C1-C2-C3-C4 -164°; C2-C3-C4-C5 -10°; C1-C2-O7-C8 86°; C2-O7-C8-O9 -3°; O7-C8-C10-S11 -48°, 0.83
5: C1-C2-C3-C4 -177°; C2-C3-C4-C5 -158°; C1-C2-O7-C8 85°; C2-O7-C8-O9 1°; O7-C8-C10-S11 -70°, 0.85

### C[C@@H](C[C@H]1CO1)OC(=O)C[S@](C)=O

1: C1-C2-C3-C4 57°; C2-C3-C4-C5 -153°; C1-C2-O7-C8 153°; C2-O7-C8-O9 5°; O7-C8-C10-S11 97°, 0.00
2: C1-C2-C3-C4 54°; C2-C3-C4-C5 -155°; C1-C2-O7-C8 80°; C2-O7-C8-O9 5°; O7-C8-C10-S11 97°, 0.04
3: C1-C2-C3-C4 -66°; C2-C3-C4-C5 -141°; C1-C2-O7-C8 78°; C2-O7-C8-O9 5°; O7-C8-C10-S11 98°, 0.04
4: C1-C2-C3-C4 176°; C2-C3-C4-C5 -149°; C1-C2-O7-C8 144°; C2-O7-C8-O9 -6°; O7-C8-C10-S11 42°, 0.17
5: C1-C2-C3-C4 -69°; C2-C3-C4-C5 98°; C1-C2-O7-C8 151°; C2-O7-C8-O9 5°; O7-C8-C10-S11 96°, 0.53

### O=C(NCC(F)(F)F)c1ccccc1

1: O1-C2-N3-C4 2°; C2-N3-C4-C5 114°; N3-C4-C5-F6 178°; O1-C2-C9-C10 -155°, 0.00
2: O1-C2-N3-C4 -5°; C2-N3-C4-C5 -103°; N3-C4-C5-F6 -179°; O1-C2-C9-C10 23°, 0.07
3: O1-C2-N3-C4 -150°; C2-N3-C4-C5 83°; N3-C4-C5-F6 179°; O1-C2-C9-C10 44°, 4.31
4: O1-C2-N3-C4 154°; C2-N3-C4-C5 136°; N3-C4-C5-F6 176°; O1-C2-C9-C10 135°, 4.35